Electron affinities of radicals (calculated, isolated molecules, 298.15 K, ±0.5 kcal/mol):

| radical | anion | electron affinity (kcal/mol) |
| --- | --- | --- |
| COC1COC([O])C1 | COC1COC([O-])C1 | 56.1 |